Proton affinities, calculated (isolated molecules, 298.15 K, from a machine-learned potential, ±2 kJ/mol)

C=CC1CCC(OC(C)=O)CC1:

ion formed: atom | proton affinity (kJ/mol)
- C=CC1CCC(OC(C)=[OH+])CC1: O | 848.1
- C=CC1CCC([OH+]C(C)=O)CC1: O | 775.5

CC(=O)C1CCC(N(C)C)CC1:

- CC(=O)C1CCC([NH+](C)C)CC1: N | 983.9

CC(=O)C1CCC(S)CC1:

- CC(=[OH+])C1CCC(S)CC1: O | 860.3
- CC(=O)C1CCC([SH2+])CC1: S | 807.4

CC(=O)NC1CCC(CN)CC1:

- CC(=[OH+])NC1CCC(CN)CC1: O | 933.4

CC(=O)NC1CCC(F)CC1:

- CC(=[OH+])NC1CCC(F)CC1: O | 905.5